Calculated reaction energies (isolated molecules, 298.15 K, from a machine-learned potential, ±3 kJ/mol):

reaction: type | reaction enthalpy (kJ/mol)
CC(C)(C)CNc1cccc(CO)c1 + ClCl (chlorine) -> CC(C)(C)CNc1cccc(CO)c1Cl + Cl (hydrogen chloride): chlorination of the aromatic ring | -128.5
CC(C)(C)CNc1cccc(CO)c1 -> CC(C)(C)CNc1cccc(C=O)c1 + [H][H] (hydrogen): loss of hydrogen from the alcohol | 54.7
CC(C)(C)CNc1cccc(CO)c1 + C (methane) -> CC (ethane) + CC(C)CNc1cccc(CO)c1: exchange of groups with methane | 19.7
CC(C)(C)CNc1cccc(CO)c1 + ClCl (chlorine) -> CC(C)(CCl)CNc1cccc(CO)c1 + Cl (hydrogen chloride): chlorination of a saturated carbon | -119.4
CC(C)(C)CNc1cccc(F)c1 + ClCl (chlorine) -> CC(C)(CCl)CNc1cccc(F)c1 + Cl (hydrogen chloride): chlorination of a saturated carbon | -124.1
CC(C)(C)CNc1cccc(F)c1 + ClCl (chlorine) -> CC(C)(C)CNc1cc(F)cc(Cl)c1 + Cl (hydrogen chloride): chlorination of the aromatic ring | -122.2
CC(C)(C)CNc1cccc(F)c1 + O[N+](=O)[O-] (nitric acid) -> CC(C)(C)CNc1cccc(F)c1[N+](=O)[O-] + O (water): nitration of the aromatic ring with nitric acid | -107.9
CC(C)(C)CNc1cccc(F)c1 + C (methane) -> CC (ethane) + CC(C)CNc1cccc(F)c1: exchange of groups with methane | 19.5
CC(C)(C)CNc1cccc(N)c1 + ClCl (chlorine) -> CC(C)(C)CNc1cccc(N)c1Cl + Cl (hydrogen chloride): chlorination of the aromatic ring | -133.8
CC(C)(C)CNc1cccc(N)c1 + ClCl (chlorine) -> CC(C)(CCl)CNc1cccc(N)c1 + Cl (hydrogen chloride): chlorination of a saturated carbon | -124.5
CC(C)(C)CNc1cccc(N)c1 + ClCl (chlorine) -> CC(C)(C)C(Cl)Nc1cccc(N)c1 + Cl (hydrogen chloride): chlorination of a saturated carbon | -145.4
CC(C)(C)CNc1cccc(N)c1 + O[N+](=O)[O-] (nitric acid) -> CC(C)(C)CNc1cccc(N)c1[N+](=O)[O-] + O (water): nitration of the aromatic ring with nitric acid | -142.0
CC(C)(C)CNc1cccc(O)c1 + ClCl (chlorine) -> CC(C)(C)C(Cl)Nc1cccc(O)c1 + Cl (hydrogen chloride): chlorination of a saturated carbon | -142.7
CC(C)(C)CNc1cccc(O)c1 + O[N+](=O)[O-] (nitric acid) -> CC(C)(C)CNc1cc(O)ccc1[N+](=O)[O-] + O (water): nitration of the aromatic ring with nitric acid | -146.4
CC(C)(C)CNc1cccc(O)c1 + C (methane) -> CC (ethane) + CC(C)CNc1cccc(O)c1: exchange of groups with methane | 19.4
CC(C)(C)CNc1cccc(O)c1 + ClCl (chlorine) -> CC(C)(C)CNc1cccc(O)c1Cl + Cl (hydrogen chloride): chlorination of the aromatic ring | -132.4
CC(C)(C)CNc1cccc(S)c1 + ClCl (chlorine) -> CC(C)(C)CNc1cc(S)cc(Cl)c1 + Cl (hydrogen chloride): chlorination of the aromatic ring | -124.2
CC(C)(C)CNc1cccc(S)c1 + C (methane) -> CC(C)C (isobutane) + CCNc1cccc(S)c1: exchange of groups with methane | 19.4
CC(C)(C)CNc1cccc(S)c1 + ClCl (chlorine) -> CC(C)(C)C(Cl)Nc1cccc(S)c1 + Cl (hydrogen chloride): chlorination of a saturated carbon | -142.7
CC(C)(C)CNc1cccc(S)c1 + ClCl (chlorine) -> CC(C)(C)CNc1cc(S)ccc1Cl + Cl (hydrogen chloride): chlorination of the aromatic ring | -128.9
CC(C)(C)CNc1ccccc1 + O[N+](=O)[O-] (nitric acid) -> CC(C)(C)CNc1ccccc1[N+](=O)[O-] + O (water): nitration of the aromatic ring with nitric acid | -141.6
CC(C)(C)CNc1ccccc1 + ClCl (chlorine) -> CC(C)(C)C(Cl)Nc1ccccc1 + Cl (hydrogen chloride): chlorination of a saturated carbon | -144.1
CC(C)(C)CNc1ccccc1 + ClCl (chlorine) -> CC(C)(C)CNc1ccc(Cl)cc1 + Cl (hydrogen chloride): chlorination of the aromatic ring | -122.9
CC(C)(C)CNc1ccccc1 + O[N+](=O)[O-] (nitric acid) -> CC(C)(C)CNc1cccc([N+](=O)[O-])c1 + O (water): nitration of the aromatic ring with nitric acid | -133.4